Electron affinities of radicals (calculated, gas phase, 298.15 K, ±2 kJ/mol)

radical: anion; electron affinity (kJ/mol)
[O]CCC=Cc1cccc(O)c1: [O-]CCC=Cc1cccc(O)c1; 210.9
[O]Cc1cccc(C=CCCc2ccccc2)c1: [O-]Cc1cccc(C=CCCc2ccccc2)c1; 220.3
[O]CCC=Cc1cccc(Cl)c1: [O-]CCC=Cc1cccc(Cl)c1; 220.3
[O]CC=Cc1cccc(O)c1: [O-]CC=Cc1cccc(O)c1; 225.4
[O]CC=Cc1cccc(S)c1: [O-]CC=Cc1cccc(S)c1; 225.8
[O]Cc1cccc(C=CCC(F)(F)F)c1: [O-]Cc1cccc(C=CCC(F)(F)F)c1; 225.8
[O]Cc1cccc(C=CCBr)c1: [O-]Cc1cccc(C=CCBr)c1; 226.9
[O]CCC=Cc1cccc(Cc2ccccc2)c1: [O-]CCC=Cc1cccc(Cc2ccccc2)c1; 238.8
[O]c1cccc(C=CCCO)c1: [O-]c1cccc(C=CCCO)c1; 239.9
[O]c1cccc(C=CCO)c1: [O-]c1cccc(C=CCO)c1; 243.9
OCC=Cc1cccc([S])c1: OCC=Cc1cccc([S-])c1; 246.5